# Computed effects of one substituent (gas phase, 298.15 K, ±0.02 eV)

## Bond dissociation enthalpy

substituent: molecule | product | bond dissociation enthalpy (eV)
tert-butyl: CCNC(=O)NCC(C)(C)C | [CH2]C + CC(C)(C)CNC([NH])=O | 3.886
aminomethyl: CCNC(=O)NCCN | [CH2]C + [NH]C(=O)NCCN | 3.889
acetyl: CCNC(=O)NCC(C)=O | [CH2]C + CC(=O)CNC([NH])=O | 3.930
ethynyl: C#CCNC(=O)NCC | C#CCNC([NH])=O + [CH2]C | 3.931
carboxy: CCNC(=O)NCC(=O)O | [CH2]C + [NH]C(=O)NCC(=O)O | 3.954
trifluoromethyl: CCNC(=O)NCC(F)(F)F | [CH2]C + [NH]C(=O)NCC(F)(F)F | 3.973
cyano: CCNC(=O)NCC#N | [CH2]C + N#CCNC([NH])=O | 3.987
hydroxy: CCNC(=O)NCO | [CH2]C + [NH]C(=O)NCO | 3.991
dimethylamino: CCNC(=O)NCN(C)C | [CH2]C + CN(C)CNC([NH])=O | 3.994
fluoro: CCNC(=O)NCF | [CH2]C + [NH]C(=O)NCF | 3.999
methylsulfonyl: CCNC(=O)NCS(C)(=O)=O | [CH2]C + CS(=O)(=O)CNC([NH])=O | 4.019
nitro: CCNC(=O)NC[N+](=O)[O-] | [CH2]C + [NH]C(=O)NC[N+](=O)[O-] | 4.047

## Deprotonation enthalpy

substituent: molecule | product | deprotonation enthalpy (eV)
trifluoromethoxy: CC(C)(C)N(OC(F)(F)F)C(=O)O | CC(C)(C)N(OC(F)(F)F)C(=O)[O-] | 14.266
cyanomethyl: CC(C)(C)N(CC#N)C(=O)O | CC(C)(C)N(CC#N)C(=O)[O-] | 14.472
mercapto: CC(C)(C)N(S)C(=O)O | CC(C)(C)N(S)C(=O)[O-] | 14.647
4-fluorophenyl: CC(C)(C)N(C(=O)O)c1ccc(F)cc1 | CC(C)(C)N(C(=O)[O-])c1ccc(F)cc1 | 14.780
propargyl: C#CCN(C(=O)O)C(C)(C)C | C#CCN(C(=O)[O-])C(C)(C)C | 14.810
phenyl: CC(C)(C)N(C(=O)O)c1ccccc1 | CC(C)(C)N(C(=O)[O-])c1ccccc1 | 14.868
ethyl: CCN(C(=O)O)C(C)(C)C | CCN(C(=O)[O-])C(C)(C)C | 14.993
H: CC(C)(C)NC(=O)O | CC(C)(C)NC(=O)[O-] | 15.045

## Oxidation of the C(=O)-H group with hydrogen peroxide with OO

substituent: molecule | product | reaction enthalpy (eV)
aminomethyl: CS(=O)(=O)CC(CN)CC=O | CS(=O)(=O)CC(CN)CC(=O)O + O | -3.863
hydroxy: CS(=O)(=O)CC(O)CC=O | CS(=O)(=O)CC(O)CC(=O)O + O | -3.848
methyl: CC(CC=O)CS(C)(=O)=O | CC(CC(=O)O)CS(C)(=O)=O + O | -3.837
dimethylphosphino: CP(C)C(CC=O)CS(C)(=O)=O | CP(C)C(CC(=O)O)CS(C)(=O)=O + O | -3.836
H: CS(=O)(=O)CCCC=O | CS(=O)(=O)CCCC(=O)O + O | -3.836
bromo: CS(=O)(=O)CC(Br)CC=O | CS(=O)(=O)CC(Br)CC(=O)O + O | -3.832
4-pyridyl: CS(=O)(=O)CC(CC=O)c1ccncc1 | CS(=O)(=O)CC(CC(=O)O)c1ccncc1 + O | -3.810
propynyl: CC#CC(CC=O)CS(C)(=O)=O | CC#CC(CC(=O)O)CS(C)(=O)=O + O | -3.802
phenyl: CS(=O)(=O)CC(CC=O)c1ccccc1 | CS(=O)(=O)CC(CC(=O)O)c1ccccc1 + O | -3.792